**Conformers, calculated (gas phase, atoms numbered as in the SMILES, hydrogens last, ±0.1 kcal/mol)**

**C#CC[C@H]1CCC1=O**

conformer: shape | ΔE (kcal/mol)
1: C2-C3-C4-C5 69° | 0.00
2: C2-C3-C4-C5 -46° | 0.15
3: C2-C3-C4-C5 179° | 1.52
4: C2-C3-C4-C5 -173° | 2.08

16
C#CC[C@H]1CCC1=O conformer 1, 0.00 kcal/mol
C -1.41 1.23 2.72
C -1.15 1.22 1.55
C -0.81 1.18 0.13
C 0.41 0.32 -0.13
C 0.33 -1.22 0.06
C 1.03 -1.44 -1.31
C 0.76 0.04 -1.60
O 0.68 0.70 -2.60
H -1.65 1.25 3.76
H -1.66 0.78 -0.44
H -0.63 2.19 -0.25
H 1.29 0.73 0.38
H 0.84 -1.62 0.93
H -0.70 -1.56 0.05
H 0.59 -2.15 -2.01
H 2.09 -1.63 -1.22

16
C#CC[C@H]1CCC1=O conformer 2, 0.15 kcal/mol
C -1.84 -1.72 -0.90
C -1.63 -0.87 -0.08
C -1.32 0.18 0.89
C 0.10 0.73 0.73
C 1.25 -0.30 0.57
C 1.52 0.20 -0.88
C 0.42 1.24 -0.68
O -0.03 2.12 -1.35
H -2.04 -2.48 -1.62
H -2.03 1.00 0.77
H -1.45 -0.22 1.90
H 0.28 1.49 1.49
H 0.93 -1.33 0.63
H 2.08 -0.13 1.25
H 1.26 -0.52 -1.66
H 2.50 0.61 -1.09

16
C#CC[C@H]1CCC1=O conformer 3, 1.52 kcal/mol
C 1.83 -2.42 -1.57
C 0.86 -1.75 -1.33
C -0.29 -0.89 -1.04
C 0.09 0.33 -0.21
C -1.01 1.35 0.18
C -0.45 1.42 1.62
C 0.32 0.14 1.29
O 0.77 -0.75 1.95
H 2.68 -3.03 -1.77
H -0.74 -0.57 -1.97
H -1.04 -1.47 -0.50
H 0.95 0.84 -0.65
H -1.02 2.28 -0.38
H -2.00 0.90 0.15
H -1.15 1.36 2.46
H 0.22 2.26 1.77

16
C#CC[C@H]1CCC1=O conformer 4, 2.08 kcal/mol
C -3.24 -0.75 0.51
C -2.05 -0.86 0.55
C -0.59 -0.96 0.62
C 0.11 0.38 0.46
C 1.66 0.28 0.36
C 1.61 0.62 -1.15
C 0.12 0.91 -0.98
O -0.72 1.40 -1.68
H -4.30 -0.65 0.45
H -0.24 -1.65 -0.15
H -0.30 -1.40 1.58
H -0.28 1.10 1.19
H 2.18 1.03 0.95
H 2.06 -0.70 0.60
H 1.79 -0.23 -1.81
H 2.20 1.47 -1.50

**C=CC[C@H]1CCC1=O**

1: C1-C2-C3-C4 -115°; C2-C3-C4-C5 72° | 0.00
2: C1-C2-C3-C4 117°; C2-C3-C4-C5 -55° | 0.01
3: C1-C2-C3-C4 0°; C2-C3-C4-C5 74° | 0.23
4: C1-C2-C3-C4 -120°; C2-C3-C4-C5 -175° | 0.28
5: C1-C2-C3-C4 -105°; C2-C3-C4-C5 -47° | 1.04

18
C=CC[C@H]1CCC1=O conformer 1, 0.00 kcal/mol
C 0.81 -1.20 2.49
C 0.51 -1.56 1.24
C 0.94 -0.80 0.02
C -0.25 -0.22 -0.72
C -1.02 0.98 -0.10
C -0.94 1.75 -1.44
C 0.06 0.69 -1.91
O 0.87 0.64 -2.79
H 1.41 -0.33 2.69
H 0.46 -1.78 3.34
H -0.10 -2.44 1.07
H 1.48 -1.46 -0.66
H 1.61 0.00 0.31
H -0.94 -1.01 -1.03
H -0.44 1.46 0.69
H -2.02 0.77 0.27
H -0.57 2.78 -1.43
H -1.86 1.71 -2.02

18
C=CC[C@H]1CCC1=O conformer 2, 0.01 kcal/mol
C 0.01 -2.28 1.41
C 0.62 -1.14 1.12
C 1.16 -0.78 -0.23
C 0.48 0.44 -0.84
C -1.06 0.47 -1.00
C -1.11 1.90 -0.39
C 0.34 1.69 0.04
O 1.06 2.21 0.84
H -0.36 -2.49 2.40
H -0.13 -3.05 0.65
H 0.75 -0.39 1.90
H 2.23 -0.56 -0.14
H 1.06 -1.63 -0.90
H 0.97 0.72 -1.77
H -1.44 0.38 -2.01
H -1.55 -0.26 -0.36
H -1.20 2.69 -1.13
H -1.82 2.09 0.42

18
C=CC[C@H]1CCC1=O conformer 3, 0.23 kcal/mol
C -2.32 -0.63 0.86
C -1.98 0.64 0.65
C -0.60 1.15 0.38
C 0.48 0.08 0.35
C 0.57 -0.88 -0.87
C 2.09 -0.57 -1.03
C 1.88 0.56 -0.02
O 2.52 1.54 0.27
H -3.35 -0.90 1.05
H -1.60 -1.43 0.85
H -2.76 1.40 0.66
H -0.60 1.68 -0.57
H -0.33 1.89 1.13
H 0.52 -0.46 1.29
H 0.32 -1.92 -0.68
H -0.02 -0.52 -1.71
H 2.73 -1.35 -0.62
H 2.46 -0.28 -2.00

18
C=CC[C@H]1CCC1=O conformer 4, 0.28 kcal/mol
C 3.08 -0.06 -0.75
C 2.00 -0.32 -0.00
C 0.66 -0.66 -0.56
C -0.40 0.34 -0.12
C -1.89 0.10 -0.49
C -2.33 0.42 0.96
C -0.85 0.29 1.34
O -0.28 0.07 2.37
H 3.03 -0.09 -1.83
H 4.03 0.19 -0.30
H 2.07 -0.28 1.08
H 0.70 -0.69 -1.65
H 0.35 -1.65 -0.22
H -0.10 1.36 -0.37
H -2.08 -0.94 -0.75
H -2.30 0.74 -1.27
H -3.01 -0.27 1.47
H -2.68 1.44 1.09

**CC#C[C@H]1CCC1=O**

1: differs in other angles | 0.00
2: differs in other angles | 0.66

16
CC#C[C@H]1CCC1=O conformer 1, 0.00 kcal/mol
C 0.36 -3.00 -1.61
C 0.36 -1.81 -0.76
C 0.36 -0.83 -0.05
C 0.30 0.35 0.77
C 0.51 1.76 0.14
C -0.69 2.32 0.93
C -1.08 0.87 1.23
O -2.09 0.33 1.56
H 1.17 -3.67 -1.34
H -0.58 -3.54 -1.51
H 0.48 -2.72 -2.66
H 0.93 0.24 1.66
H 0.32 1.73 -0.93
H 1.48 2.22 0.33
H -0.40 2.84 1.85
H -1.44 2.91 0.40

16
CC#C[C@H]1CCC1=O conformer 2, 0.66 kcal/mol
C 2.79 -0.65 1.62
C 1.46 -0.61 1.03
C 0.34 -0.59 0.56
C -0.98 -0.53 -0.04
C -1.65 0.88 -0.03
C -1.41 1.04 -1.56
C -0.95 -0.41 -1.59
O -0.72 -1.20 -2.45
H 2.74 -0.82 2.69
H 3.38 -1.46 1.18
H 3.32 0.28 1.44
H -1.61 -1.34 0.31
H -1.15 1.61 0.59
H -2.70 0.83 0.23
H -2.27 1.26 -2.19
H -0.60 1.71 -1.80

**CC(=O)N[C@H]1CCC1=O**

1: C1-C2-N4-C5 -175°; C2-N4-C5-C6 -61° | 0.00
2: C1-C2-N4-C5 175°; C2-N4-C5-C6 90° | 0.08
3: C1-C2-N4-C5 -5°; C2-N4-C5-C6 88° | 3.42
4: C1-C2-N4-C5 -13°; C2-N4-C5-C6 173° | 3.74
5: C1-C2-N4-C5 -5°; C2-N4-C5-C6 -67° | 4.62

18
CC(=O)N[C@H]1CCC1=O conformer 1, 0.00 kcal/mol
C 0.05 -0.38 2.88
C 0.18 -0.06 1.42
O 1.06 0.67 0.98
N -0.73 -0.63 0.59
C -0.60 -0.45 -0.83
C -0.64 0.98 -1.44
C 0.69 0.73 -2.19
C 0.82 -0.60 -1.44
O 1.66 -1.44 -1.34
H 0.15 0.54 3.45
H 0.86 -1.04 3.16
H -0.90 -0.85 3.13
H -1.39 -1.28 0.95
H -1.28 -1.13 -1.33
H -1.50 1.18 -2.07
H -0.55 1.75 -0.68
H 0.60 0.58 -3.26
H 1.50 1.42 -1.98

18
CC(=O)N[C@H]1CCC1=O conformer 2, 0.08 kcal/mol
C -0.26 2.96 -0.97
C -0.67 1.70 -0.25
O -1.78 1.55 0.24
N 0.27 0.71 -0.19
C 0.03 -0.48 0.56
C -0.62 -1.74 -0.07
C 0.41 -2.63 0.68
C 1.24 -1.36 0.81
O 2.42 -1.12 0.81
H -0.91 3.09 -1.83
H 0.78 2.94 -1.29
H -0.42 3.80 -0.30
H 1.21 0.89 -0.50
H -0.49 -0.24 1.50
H -0.46 -1.76 -1.14
H -1.67 -1.89 0.16
H 0.88 -3.46 0.15
H 0.04 -2.97 1.64

18
CC(=O)N[C@H]1CCC1=O conformer 3, 3.42 kcal/mol
C -1.18 0.69 -2.06
C 0.32 0.80 -1.98
O 1.02 1.10 -2.93
N 0.87 0.52 -0.76
C 0.17 0.24 0.45
C -0.28 -1.20 0.84
C 0.21 -0.95 2.30
C 1.03 0.20 1.71
O 2.08 0.70 1.97
H -1.53 -0.28 -1.70
H -1.47 0.82 -3.10
H -1.65 1.47 -1.46
H 1.87 0.65 -0.69
H -0.67 0.93 0.61
H 0.34 -1.94 0.34
H -1.33 -1.43 0.71
H 0.77 -1.72 2.80
H -0.58 -0.58 2.95

18
CC(=O)N[C@H]1CCC1=O conformer 4, 3.74 kcal/mol
C 1.59 -1.90 -0.57
C 1.38 -0.72 -1.49
O 1.78 -0.70 -2.63
N 0.71 0.35 -0.95
C -0.01 0.36 0.28
C -0.57 1.70 0.80
C -1.88 1.00 1.24
C -1.46 -0.17 0.34
O -2.04 -1.04 -0.23
H 2.15 -1.60 0.32
H 0.64 -2.31 -0.25
H 2.15 -2.65 -1.11
H 0.46 1.05 -1.64
H 0.57 -0.13 1.06
H 0.01 2.20 1.57
H -0.75 2.39 -0.03
H -2.83 1.47 1.00
H -1.87 0.71 2.29

**CC[C@H]1CCC1=O**

1: C1-C2-C3-C4 70° | 0.00
2: C1-C2-C3-C4 -54° | 0.80

17
CC[C@H]1CCC1=O conformer 1, 0.00 kcal/mol
C -1.96 1.19 0.12
C -0.44 1.27 0.15
C 0.19 -0.07 0.49
C 0.13 -1.22 -0.56
C 1.65 -1.48 -0.38
C 1.71 -0.17 0.41
O 2.60 0.56 0.74
H -2.40 2.15 -0.14
H -2.36 0.90 1.09
H -2.30 0.45 -0.61
H -0.07 1.60 -0.82
H -0.11 2.01 0.89
H -0.15 -0.42 1.47
H -0.53 -2.05 -0.32
H -0.10 -0.84 -1.55
H 1.87 -2.33 0.27
H 2.28 -1.53 -1.26

17
CC[C@H]1CCC1=O conformer 2, 0.80 kcal/mol
C -0.50 -1.78 -0.29
C -0.02 -1.11 0.99
C 0.23 0.39 0.85
C 1.17 0.87 -0.29
C -0.00 1.58 -1.01
C -0.90 1.16 0.15
O -2.05 1.35 0.42
H -1.45 -1.36 -0.62
H 0.22 -1.66 -1.10
H -0.64 -2.85 -0.13
H 0.90 -1.58 1.34
H -0.77 -1.26 1.77
H 0.46 0.82 1.82
H 1.95 1.55 0.05
H 1.63 0.07 -0.86
H 0.08 2.66 -1.15
H -0.31 1.12 -1.95

**CN(C)[C@H]1CCC1=O**

1: C1-N2-C4-C5 -171° | 0.00
2: C1-N2-C4-C5 -65° | 0.58

19
CN(C)[C@H]1CCC1=O conformer 1, 0.00 kcal/mol
C 0.13 0.05 2.12
N -0.29 -0.51 0.84
C 0.11 -1.91 0.74
C 0.27 0.24 -0.25
C -0.23 -0.07 -1.68
C -0.37 1.45 -1.97
C -0.25 1.67 -0.47
O -0.56 2.57 0.27
H -0.16 1.09 2.17
H 1.22 -0.03 2.26
H -0.35 -0.50 2.93
H -0.23 -2.33 -0.20
H 1.21 -2.02 0.81
H -0.34 -2.47 1.56
H 1.38 0.26 -0.23
H 0.45 -0.63 -2.32
H -1.20 -0.55 -1.64
H 0.49 1.87 -2.50
H -1.28 1.81 -2.43

19
CN(C)[C@H]1CCC1=O conformer 2, 0.58 kcal/mol
C 1.62 0.50 0.64
N 0.26 1.01 0.51
C -0.30 1.30 1.82
C -0.59 0.15 -0.26
C -0.32 -0.09 -1.77
C -0.72 -1.58 -1.61
C -0.58 -1.38 -0.10
O -0.35 -2.13 0.81
H 2.05 0.32 -0.34
H 1.67 -0.42 1.23
H 2.23 1.26 1.13
H -0.38 0.40 2.45
H 0.33 2.02 2.33
H -1.29 1.73 1.71
H -1.63 0.49 -0.14
H -0.91 0.51 -2.45
H 0.74 0.02 -2.01
H -1.76 -1.77 -1.89
H -0.08 -2.34 -2.06